## Calculated vibrations (isolated molecules, harmonic)

### NC(=O)c1csc(C(N)=O)n1, C5H5N3O2S

Frequencies (harmonic, cm-1): 56, 69, 120, 137, 191, 216, 235, 243, 332, 366, 430, 484, 544, 572, 600, 618, 650, 655, 742, 765, 775, 836, 880, 951, 1091, 1097, 1113, 1150, 1322, 1374, 1396, 1510, 1548, 1610, 1619, 1763, 1766, 3267, 3606, 3610, 3750, 3754
Zero-point energy: 286 kJ/mol
Entropy at 298.15 K (vibrations below 60 cm^-1 counted as 60): 428.9 J/(mol K)
Rotational constants (GHz): 1.986, 0.632, 0.479

### NC(=O)c1csc(Cl)n1, C4H3ClN2OS

Frequencies (harmonic, cm-1): 69, 141, 148, 240, 278, 281, 359, 414, 510, 546, 585, 630, 650, 698, 763, 821, 867, 936, 1073, 1101, 1117, 1310, 1386, 1482, 1559, 1619, 1765, 3268, 3603, 3747
Zero-point energy: 191 kJ/mol
Entropy at 298.15 K (vibrations below 60 cm^-1 counted as 60): 383.1 J/(mol K)
Rotational constants (GHz): 2.510, 0.745, 0.575

### NC(=O)c1nc(Br)cs1, C4H3BrN2OS

Frequencies (harmonic, cm-1): 68, 121, 139, 224, 254, 280, 303, 370, 484, 494, 601, 634, 656, 726, 758, 775, 857, 910, 1096, 1117, 1149, 1299, 1392, 1452, 1516, 1615, 1765, 3270, 3598, 3743
Zero-point energy: 189 kJ/mol
Entropy at 298.15 K (vibrations below 60 cm^-1 counted as 60): 395.3 J/(mol K)
Rotational constants (GHz): 2.308, 0.494, 0.407